Calculated positions (bohr), relaxed molecules. Atoms in the order of the SMILES, hydrogens last

C#CCC(=O)/C(=C/C=C)[C@H]1CO1

atom x y z
C1 1.497 -6.467 -1.935
C2 -0.373 -5.204 -1.639
C3 -2.617 -3.633 -1.315
C4 -2.183 -0.901 -2.155
O5 -3.274 -0.108 -4.014
C6 -0.463 0.765 -0.706
C7 0.734 -0.075 1.383
C8 2.548 1.281 2.927
C9 3.644 0.167 4.921
C10 -0.205 3.328 -1.830
C11 -1.985 5.344 -1.204
O12 0.538 5.368 -0.229
H13 3.140 -7.586 -2.201
H14 -3.222 -3.673 0.657
H15 -4.156 -4.350 -2.474
H16 0.370 -1.997 1.984
H17 3.000 3.207 2.431
H18 5.008 1.153 6.071
H19 3.190 -1.760 5.434
H20 0.631 3.378 -3.700
H21 -3.435 4.977 0.193
H22 -2.392 6.786 -2.592

Bonds of each atom but hydrogen, with their lengths:
C1: C2 2.276, H13 2.006
C2: C1 2.276, C3 2.758
C3: C2 2.758, C4 2.891, H14 2.063, H15 2.056
C4: C3 2.891, O5 2.297, C6 2.799
O5: C4 2.297
C6: C4 2.799, C7 2.550, C10 2.810
C7: C6 2.550, C8 2.741, H16 2.046
C8: C7 2.741, C9 2.533, H17 2.040
C9: C8 2.533, H18 2.038, H19 2.045
C10: C6 2.810, C11 2.761, O12 2.698, H20 2.049
C11: C10 2.761, O12 2.705, H21 2.047, H22 2.042
O12: C10 2.698, C11 2.705

Angles: C1–C2–C3 179°, C2–C3–C4 112°, C3–C4–O5 119°, C3–C4–C6 120°, O5–C4–C6 120°, C4–C6–C7 121°, C4–C6–C10 113°, C7–C6–C10 126°, C6–C7–C8 128°, C7–C8–C9 121°, C6–C10–C11 121°, C6–C10–O12 119°, C11–C10–O12 59°, C10–C11–O12 59°, C10–O12–C11 61°

C6=C7 E: C4 and C8 on opposite sides

O=c1cc([C@H]2CO2)[nH]c(=O)[nH]1

atom x y z
O1 5.809 3.104 0.440
C2 3.911 1.956 -0.130
C3 2.129 0.830 1.632
C4 0.082 -0.395 0.743
C5 -1.878 -1.514 2.398
C6 -4.555 -0.902 2.018
O7 -3.536 -3.268 1.195
N8 -0.365 -0.629 -1.798
C9 1.230 0.307 -3.637
O10 0.865 0.006 -5.871
N11 3.262 1.616 -2.668
H12 2.489 1.017 3.625
H13 -1.245 -2.049 4.267
H14 -5.833 -1.019 3.607
H15 -5.070 0.384 0.514
H16 -1.769 -1.778 -2.377
H17 4.472 2.332 -3.956

Bonds of each atom but hydrogen, with their lengths:
O1: C2 2.290
C2: O1 2.290, C3 2.747, N11 2.642
C3: C2 2.747, C4 2.546, H12 2.034
C4: C3 2.546, C5 2.799, N8 2.591
C5: C4 2.799, C6 2.772, O7 2.697, H13 2.045
C6: C5 2.772, O7 2.704, H14 2.043, H15 2.045
O7: C5 2.697, C6 2.704
N8: C4 2.591, C9 2.608, H16 1.904
C9: N8 2.608, O10 2.284, N11 2.604
O10: C9 2.284
N11: C2 2.642, C9 2.604, H17 1.907

Angles: O1–C2–C3 126°, O1–C2–N11 120°, C3–C2–N11 114°, C2–C3–C4 120°, C3–C4–C5 123°, C3–C4–N8 122°, C5–C4–N8 115°, C4–C5–C6 120°, C4–C5–O7 115°, C6–C5–O7 59°, C5–C6–O7 59°, C5–O7–C6 62°, C4–N8–C9 124°, N8–C9–O10 123°, N8–C9–N11 113°, O10–C9–N11 124°, C2–N11–C9 128°